## Interaction energies, computed (gas phase, molecules kept rigid in the shapes that they have in contact, zero with the same shapes far apart, from a machine-learned potential, ±0.4 kJ/mol)

### NCC[C@@H](O)F and tetrahydrofuran (C1CCOC1), H···O

distance (Å)	energy (kJ/mol)
1.69	-13
1.89	-30
2.09	-33
2.29	-31
2.49	-27
2.79	-21
3.09	-16
3.59	-10
4.09	-7
5.09	-3
6.09	-2
8.09	-1

### C[C@@H](O)Br and fluorobenzene (Fc1ccccc1), Br···C

distance (Å)	energy (kJ/mol)
3.37	-13
3.57	-22
3.77	-24
3.97	-23
4.17	-20
4.47	-16
4.77	-12
5.27	-7
5.77	-5
6.77	-2
7.77	-1
9.77	0

### O=CC/C=C/S and fluoromethane (CF), S···C

distance (Å)	energy (kJ/mol)
3.35	-12
3.55	-16
3.75	-17
3.95	-16
4.15	-15
4.45	-13
4.75	-11
5.25	-7
5.75	-5
6.75	-2
7.75	-1
9.75	0

### CSCCN=O and benzene (c1ccccc1), S···C

distance (Å)	energy (kJ/mol)
3.39	-12
3.59	-21
3.79	-23
3.99	-21
4.19	-19
4.49	-15
4.79	-11
5.29	-7
5.79	-4
6.79	-2
7.79	-1
9.79	0

### C#C[C@@H](Br)CO and ammonia (N), Br···N

distance (Å)	energy (kJ/mol)
3.84	-13
4.04	-19
4.24	-21
4.44	-20
4.64	-18
4.94	-14
5.24	-10
5.74	-6
6.24	-4
7.24	-2
8.24	-1
10.24	0

### CCNC(C)=O and dimethyl ether (COC), C···C

distance (Å)	energy (kJ/mol)
3.19	-10
3.39	-18
3.59	-20
3.79	-19
3.99	-17
4.29	-13
4.59	-9
5.09	-6
5.59	-3
6.59	-1
7.59	-1
9.59	0